Acidities of O=C1CC(Br)CN1S (calculated, gas phase, 298.15 K, ±0.5 kcal/mol)

ion formed	atom	deprotonation enthalpy (kcal/mol)
O=C1CC(Br)CN1[S-]	S	334.3